# Electron affinities of radicals, computed (gas phase, 298.15 K, ±0.02 eV)

radical: anion, electron affinity (eV)
CSc1nc2ccc(C([NH])=O)cc2[nH]1: CSc1nc2ccc(C([NH-])=O)cc2[nH]1, 3.046
CSC1=Nc2ccc(C(N)=O)cc2[N]1: CSc1nc2ccc(C(N)=O)cc2[n-]1, 3.343
CSC1=Nc2ccc(C=O)cc2[N]1: CSc1nc2ccc(C=O)cc2[n-]1, 3.473
CSc1nc2ccc(C[O])cc2[nH]1: CSc1nc2ccc(C[O-])cc2[nH]1, 2.225
CSC1=Nc2ccc(CO)cc2[N]1: CSc1nc2ccc(CO)cc2[n-]1, 3.153
CSc1nc2ccc([N]C(C)=O)cc2[nH]1: CSc1nc2ccc([N-]C(C)=O)cc2[nH]1, 2.621
[CH2]C(=O)Nc1ccc2nc(SC)[nH]c2c1: [CH2-]C(=O)Nc1ccc2nc(SC)[nH]c2c1, 1.951
CSC1=Nc2ccc(NC(C)=O)cc2[N]1: CSc1nc2ccc(NC(C)=O)cc2[n-]1, 3.210
[CH2]C(=O)Oc1ccc2nc(SC)[nH]c2c1: [CH2-]C(=O)Oc1ccc2nc(SC)[nH]c2c1, 2.231
CSC1=Nc2ccc(OC(C)=O)cc2[N]1: CSc1nc2ccc(OC(C)=O)cc2[n-]1, 3.215
CSC1=Nc2ccc([N+](=O)[O-])cc2[N]1: CSc1nc2ccc([N+](=O)[O-])cc2[n-]1, 3.701
CSC1=Nc2ccccc2[N]1: CSc1nc2ccccc2[n-]1, 3.021
Cc1ccc2c(c1)[N]C(C#N)=N2: Cc1ccc2nc(C#N)[n-]c2c1, 3.820
Cc1ccc2nc(C([O])=O)[nH]c2c1: Cc1ccc2nc(C(=O)[O-])[nH]c2c1, 4.066
Cc1ccc2c(c1)[N]C(C(=O)O)=N2: Cc1ccc2nc(C(=O)O)[n-]c2c1, 3.846
Cc1ccc2nc(C([NH])=O)[nH]c2c1: Cc1ccc2nc(C([NH-])=O)[nH]c2c1, 3.341
Cc1ccc2c(c1)[N]C(C(N)=O)=N2: Cc1ccc2nc(C(N)=O)[n-]c2c1, 3.465
Cc1ccc2c(c1)[N]C(C=O)=N2: Cc1ccc2nc(C=O)[n-]c2c1, 3.535
Cc1ccc2c(c1)[N]C(CN)=N2: Cc1ccc2nc(CN)[n-]c2c1, 3.120